Acidities, calculated (gas phase, 298.15 K, ±0.02 eV)

CC(C)c1cscc1N:

| ion formed | atom | deprotonation enthalpy (eV) |
| --- | --- | --- |
| CC(C)c1cscc1[NH-] | N | 15.898 |

CC(C)c1cscc1S:

| ion formed | atom | deprotonation enthalpy (eV) |
| --- | --- | --- |
| CC(C)c1cscc1[S-] | S | 14.638 |

CCc1cscc1CN:

| ion formed | atom | deprotonation enthalpy (eV) |
| --- | --- | --- |
| CCc1cscc1C[NH-] | N | 16.831 |

CCc1cscc1CO:

| ion formed | atom | deprotonation enthalpy (eV) |
| --- | --- | --- |
| CCc1cscc1C[O-] | O | 15.961 |